# Computed conformers (isolated molecules, atoms numbered as in the SMILES, hydrogens last, ±0.4 kJ/mol)

## OC/C=C(\c1ccccc1)C1CC1

conformer: shape | ΔE (kJ/mol)
- 1: H14-O1-C2-C3 -170°; O1-C2-C3-C4 -104°; C3-C4-C5-C6 46°; C3-C4-C11-C12 15° | 0.0
- 2: H14-O1-C2-C3 59°; O1-C2-C3-C4 -130°; C3-C4-C5-C6 -56°; C3-C4-C11-C12 25° | 0.5
- 3: H14-O1-C2-C3 -58°; O1-C2-C3-C4 120°; C3-C4-C5-C6 107°; C3-C4-C11-C12 24° | 1.9
- 4: H14-O1-C2-C3 60°; O1-C2-C3-C4 -114°; C3-C4-C5-C6 -88°; C3-C4-C11-C12 -93° | 2.0
- 5: H14-O1-C2-C3 -54°; O1-C2-C3-C4 -96°; C3-C4-C5-C6 -136°; C3-C4-C11-C12 -106° | 2.1

## OCC/C(=C/B(O)O)C1CC1

- 1: H12-O1-C2-C3 65°; O1-C2-C3-C4 174°; C2-C3-C4-C5 84°; C4-C5-B6-O7 0°; C5-B6-O7-H18 -180° | 0.0
- 2: H12-O1-C2-C3 -67°; O1-C2-C3-C4 57°; C2-C3-C4-C5 64°; C4-C5-B6-O7 -133°; C5-B6-O7-H18 4° | 12.4
- 3: H12-O1-C2-C3 70°; O1-C2-C3-C4 -56°; C2-C3-C4-C5 -57°; C4-C5-B6-O7 -175°; C5-B6-O7-H18 1° | 13.5
- 4: H12-O1-C2-C3 177°; O1-C2-C3-C4 177°; C2-C3-C4-C5 -115°; C4-C5-B6-O7 53°; C5-B6-O7-H18 178° | 15.3

## OCC/C(=C\C1CC1)C1CC1

- 1: H12-O1-C2-C3 -48°; O1-C2-C3-C4 61°; C2-C3-C4-C5 -97°; C4-C5-C6-C7 145°; C3-C4-C9-C10 -159° | 0.0
- 2: H12-O1-C2-C3 51°; O1-C2-C3-C4 -64°; C2-C3-C4-C5 93°; C4-C5-C6-C7 148°; C3-C4-C9-C10 -157° | 0.1
- 3: H12-O1-C2-C3 -66°; O1-C2-C3-C4 56°; C2-C3-C4-C5 75°; C4-C5-C6-C7 151°; C3-C4-C9-C10 -161° | 6.2
- 4: H12-O1-C2-C3 63°; O1-C2-C3-C4 176°; C2-C3-C4-C5 90°; C4-C5-C6-C7 145°; C3-C4-C9-C10 87° | 8.3
- 5: H12-O1-C2-C3 -178°; O1-C2-C3-C4 -176°; C2-C3-C4-C5 -86°; C4-C5-C6-C7 146°; C3-C4-C9-C10 87° | 8.3